# Computed conformers of OC[C@]1(/N=C\c2nnc(Cl)s2)CCNCS1 (gas phase, atoms numbered as in the SMILES, hydrogens last, ±0.1 kcal/mol)

conformer,shape,ΔE (kcal/mol)
1,H17-O1-C2-C3 56°; O1-C2-C3-N4 173°; C2-C3-N4-C5 67°; N4-C5-C6-N7 -165°; C2 on C3 equatorial; N4 on C3 axial,0.00
2,H17-O1-C2-C3 -57°; O1-C2-C3-N4 -40°; C2-C3-N4-C5 -33°; N4-C5-C6-N7 -50°; C2 on C3 equatorial; N4 on C3 axial,1.46
3,H17-O1-C2-C3 -77°; O1-C2-C3-N4 168°; C2-C3-N4-C5 82°; N4-C5-C6-N7 -68°; C2 on C3 equatorial; N4 on C3 axial,2.51
4,H17-O1-C2-C3 -55°; O1-C2-C3-N4 61°; C2-C3-N4-C5 160°; N4-C5-C6-N7 68°; C2 on C3 axial; N4 on C3 equatorial,3.75
5,H17-O1-C2-C3 -65°; O1-C2-C3-N4 58°; C2-C3-N4-C5 84°; N4-C5-C6-N7 -67°; C2 on C3 equatorial; N4 on C3 axial,3.79